Calculated reaction enthalpies from bond strengths (gas phase, 298.15 K, bond dissociation enthalpies in kcal/mol, machine-learned potential, ±0.5 kcal/mol):

CC(=O)C(O)C(=O)OCc1ccccc1 + ammonia, N → acetamide, CC(N)=O + O=C(CO)OCc1ccccc1; broken C-C in CC(=O)C(O)C(=O)OCc1ccccc1 68.1, N-H in ammonia, N 107.2; formed C-N in acetamide, CC(N)=O 98.0, C-H in O=C(CO)OCc1ccccc1 84.8; ΔH 175.3 - 182.8 = -7.5 kcal/mol

CC(C)(C)COC(=S)CC(N)=O + methane, C → CCOC(=S)CC(N)=O + isobutane, CC(C)C; broken C-C in CC(C)(C)COC(=S)CC(N)=O 88.5, C-H in methane, C 104.7; formed C-C in CCOC(=S)CC(N)=O 90.9, C-H in isobutane, CC(C)C 96.8; ΔH 193.2 - 187.7 = 5.5 kcal/mol

CC(C)C1COO1 + hydrogen sulfide, S → methanethiol, CS + CCC1COO1; broken C-C in CC(C)C1COO1 88.0, S-H in hydrogen sulfide, S 90.9; formed C-S in methanethiol, CS 74.4, C-H in CCC1COO1 97.9; ΔH 178.9 - 172.3 = 6.6 kcal/mol

[C-]#[N+]CC(C)=O + hydrogen chloride, Cl → chloromethane, CCl + [C-]#[N+]CC=O; broken C-C in [C-]#[N+]CC(C)=O 87.3, Cl-H in hydrogen chloride, Cl 103.0; formed C-Cl in chloromethane, CCl 83.6, C-H in [C-]#[N+]CC=O 90.9; ΔH 190.3 - 174.5 = 15.8 kcal/mol